**Geometry and vibrations (computed, isolated molecules, Å, at the energy minimum)**

CSCC(=O)C(=O)Cc1ccc(N)cc1, C11H13NO2S:

28
CSCC(=O)C(=O)Cc1ccc(N)cc1
C 0.080 -1.032 1.399
H 2.772 1.679 0.914
H 1.746 2.838 2.768
C 1.160 0.992 2.157
H -0.479 0.041 3.169
H 0.777 -3.207 -0.229
C 0.932 -1.112 0.298
H 2.547 -0.143 -0.723
H -2.779 -1.100 -2.655
H -1.704 2.220 0.286
C 2.013 0.921 1.053
N 1.315 1.997 3.112
C -2.096 -0.285 -2.429
C 0.777 -2.229 -0.706
S -2.618 0.362 -0.822
H -0.424 1.359 -0.582
H 0.486 2.197 3.646
H -0.687 -1.784 1.537
C -0.529 -2.084 -1.446
C -0.696 -0.799 -2.272
H -1.550 2.424 -1.471
O -1.412 -2.911 -1.451
H 1.590 -2.183 -1.431
H -2.132 0.485 -3.196
C 1.892 -0.116 0.137
O 0.280 -0.252 -2.734
C -1.449 1.721 -0.646
C 0.189 0.001 2.318

Harmonic vibrations (cm^-1): 39, 46, 53, 72, 76, 108, 124, 144, 162, 229, 263, 286, 295, 329, 366, 400, 410, 416, 480, 515, 546, 550, 605, 651, 678, 690, 728, 741, 778, 815, 830, 848, 861, 896, 937, 952, 972, 984, 1008, 1035, 1060, 1093, 1143, 1155, 1200, 1205, 1226, 1237, 1303, 1308, 1324, 1346, 1361, 1364, 1441, 1461, 1471, 1473, 1485, 1559, 1632, 1656, 1674, 1753, 1764, 3044, 3065, 3081, 3126, 3138, 3145, 3155, 3168, 3172, 3184, 3191, 3572, 3676
Zero-point energy: 139.1 kcal/mol
Entropy at 298.15 K (vibrations below 60 cm^-1 counted as 60): 526.5 J/(mol K)
Rotational constants (GHz): 0.819, 0.414, 0.352

O=C(CB(O)O)/N=C/[SiH3], C3H8BNO3Si:

17
O=C(CB(O)O)/N=C/[SiH3]
H 0.084 -2.497 3.491
O -0.949 1.228 -3.391
H 2.335 -2.017 2.805
C -0.068 1.615 -1.059
H -0.433 -0.948 -1.159
Si 0.932 -2.083 2.359
H 1.025 1.562 -1.126
C -0.456 1.181 0.316
O -1.120 1.815 1.096
O -0.700 -0.689 -2.054
B -0.609 0.654 -2.208
N -0.016 -0.162 0.622
H 0.782 -2.998 1.218
H -0.373 2.646 -1.214
H 0.407 0.484 2.515
H -1.235 0.571 -4.030
C 0.394 -0.362 1.819

Harmonic vibrations (cm^-1): 49, 63, 80, 110, 132, 140, 220, 276, 330, 396, 436, 516, 546, 600, 620, 651, 711, 786, 806, 812, 876, 899, 932, 951, 961, 982, 1037, 1097, 1139, 1218, 1236, 1356, 1380, 1445, 1465, 1637, 1780, 2264, 2268, 2292, 3019, 3026, 3146, 3665, 3850
Zero-point energy: 74.6 kcal/mol
Entropy at 298.15 K (vibrations below 60 cm^-1 counted as 60): 434.6 J/(mol K)
Rotational constants (GHz): 2.455, 0.653, 0.539

O=C(CB(O)O)/N=C\[SiH3], C3H8BNO3Si:

17
O=C(CB(O)O)/N=C\[SiH3]
O -2.656 -0.362 0.343
H -3.902 1.430 1.360
O 1.298 0.628 0.760
B -2.245 0.916 0.517
Si 2.842 -1.148 -0.337
C -0.829 1.437 0.002
C 0.267 0.445 0.152
H 3.566 -2.185 -1.107
H 0.790 -2.520 -1.157
C 1.015 -1.552 -0.710
N -0.015 -0.825 -0.473
H 3.148 -1.351 1.085
H -0.542 2.377 0.463
O -3.061 1.823 1.115
H -0.965 1.601 -1.073
H 3.250 0.167 -0.851
H -1.962 -0.883 -0.090

Harmonic vibrations (cm^-1): 28, 73, 87, 136, 175, 266, 291, 327, 390, 432, 453, 521, 564, 610, 621, 656, 702, 784, 790, 812, 880, 887, 907, 944, 970, 1002, 1035, 1107, 1142, 1221, 1248, 1357, 1382, 1443, 1468, 1616, 1760, 2226, 2278, 2292, 3024, 3092, 3150, 3655, 3850
Zero-point energy: 75.3 kcal/mol
Entropy at 298.15 K (vibrations below 60 cm^-1 counted as 60): 416.5 J/(mol K)
Rotational constants (GHz): 3.848, 0.646, 0.575

O=C(Nc1nccnn1)Nc1ccnc2ccncc12, C12H9N7O:

29
O=C(Nc1nccnn1)Nc1ccnc2ccncc12
H 5.118 -1.146 0.803
N -4.096 1.146 -1.247
C -2.935 1.716 -3.230
C -2.877 0.779 -0.805
C 4.115 -0.329 -0.908
C 0.696 -1.102 2.591
N 2.962 0.084 -1.495
C 3.006 -0.926 1.135
C 1.796 -0.502 0.539
N -0.588 -0.181 0.721
C 0.599 -0.600 1.313
H -0.562 0.179 -0.228
H 0.962 0.334 -1.297
N -1.771 1.337 -2.734
H -3.758 0.258 0.928
H 5.004 -0.241 -1.517
H -0.174 -1.197 3.216
O -2.104 -0.578 2.407
N -2.860 0.286 0.472
H 2.032 -1.884 4.077
N -1.738 0.857 -1.493
C -4.110 1.619 -2.473
H -2.926 2.101 -4.238
N 3.092 -1.422 2.401
C -1.824 -0.197 1.292
C 4.184 -0.826 0.365
H -5.066 1.928 -2.876
C 1.857 -0.006 -0.789
C 1.964 -1.491 3.070

Harmonic vibrations (cm^-1): 23, 38, 65, 83, 86, 150, 172, 179, 204, 251, 274, 287, 387, 410, 414, 466, 479, 497, 539, 546, 575, 604, 621, 644, 676, 707, 718, 738, 761, 813, 818, 823, 828, 851, 878, 887, 890, 912, 940, 997, 998, 1000, 1004, 1036, 1055, 1071, 1083, 1137, 1156, 1177, 1198, 1255, 1270, 1287, 1312, 1321, 1347, 1393, 1411, 1425, 1440, 1472, 1475, 1530, 1534, 1590, 1608, 1616, 1624, 1638, 1675, 1789, 3147, 3166, 3185, 3188, 3216, 3223, 3263, 3422, 3621
Zero-point energy: 133.8 kcal/mol
Entropy at 298.15 K (vibrations below 60 cm^-1 counted as 60): 517.8 J/(mol K)
Rotational constants (GHz): 0.651, 0.215, 0.161

CC(=O)[C@]1(C(=O)Nc2nnnn2CN)NCC[C@@H]1CO, C10H17N7O3:

37
CC(=O)[C@]1(C(=O)Nc2nnnn2CN)NCC[C@@H]1CO
H -0.485 0.573 -2.113
C -0.310 -0.169 -0.276
N 0.640 1.946 -1.117
N -1.796 -2.409 -1.845
H 1.611 2.092 -1.374
H 1.886 -1.673 0.278
H 0.531 4.048 -1.162
H -0.143 3.915 1.466
C -0.894 -3.367 -1.181
H 1.842 1.339 2.538
N -0.720 -0.252 -1.565
H -0.810 -4.206 -1.866
C 2.101 0.446 0.158
C 0.447 3.215 0.877
C 0.651 0.985 -0.012
N -2.784 -0.672 -2.692
N -2.923 -2.835 -2.445
H 1.913 -0.883 1.838
H -0.923 1.633 1.324
H 0.068 -2.868 -1.108
C 2.352 -0.865 0.841
C 0.161 1.768 1.262
C 0.746 1.360 2.601
O -0.663 -0.941 0.607
O 3.008 1.115 -0.286
H 3.425 -1.024 0.891
C -1.743 -1.079 -2.003
H 0.487 2.125 3.334
H -1.416 -3.043 0.736
H -2.190 -4.324 0.040
N -1.316 -3.821 0.100
H -0.140 -0.358 2.347
H 1.506 3.441 1.019
H -0.980 3.240 -0.742
C 0.103 3.219 -0.604
N -3.497 -1.796 -2.951
O 0.256 0.126 3.084

Harmonic vibrations (cm^-1): 24, 36, 68, 73, 88, 108, 123, 131, 136, 172, 177, 191, 211, 216, 259, 285, 298, 323, 373, 376, 408, 425, 442, 454, 482, 508, 560, 586, 597, 610, 678, 692, 718, 729, 739, 758, 764, 855, 870, 898, 902, 922, 938, 954, 979, 992, 1015, 1017, 1053, 1067, 1081, 1106, 1119, 1130, 1136, 1156, 1170, 1173, 1207, 1228, 1249, 1256, 1265, 1274, 1282, 1306, 1337, 1347, 1366, 1373, 1398, 1404, 1410, 1413, 1456, 1466, 1480, 1487, 1490, 1492, 1507, 1521, 1540, 1547, 1608, 1668, 1731, 1760, 2989, 3033, 3044, 3051, 3052, 3065, 3099, 3115, 3125, 3126, 3157, 3168, 3454, 3489, 3529, 3622, 3687
Zero-point energy: 190.2 kcal/mol
Entropy at 298.15 K (vibrations below 60 cm^-1 counted as 60): 584.5 J/(mol K)
Rotational constants (GHz): 0.578, 0.236, 0.206

C=C([C@H]1SC[C@H]2CCC[C@]21S)C(C)(C)C, C13H22S2:

37
C=C([C@H]1SC[C@H]2CCC[C@]21S)C(C)(C)C
H -0.755 2.536 -0.756
C -0.120 0.633 1.163
H 2.966 -1.393 -1.963
C -0.561 -2.296 -0.295
H -0.098 2.171 3.500
H 1.682 2.502 0.216
H -0.962 0.139 3.039
H -1.740 2.202 2.841
H -0.237 -4.267 -1.165
H -1.655 -3.443 -1.782
C 0.788 -1.383 -2.033
C -0.720 2.556 2.693
C -1.080 2.775 0.255
C -0.213 -0.952 -0.947
H -0.449 -2.435 -3.461
H -2.107 2.427 0.366
C 0.199 -2.670 -2.618
H -2.368 -0.008 -0.674
S -1.672 -0.252 -1.792
H 1.213 3.803 1.308
C 2.125 -1.625 -1.314
H -1.488 -2.255 0.271
H 0.914 -0.597 -2.779
C -0.625 -3.296 -1.465
H 0.243 -2.565 0.392
H -0.731 3.643 2.765
H 2.210 -2.665 -1.000
H 1.898 2.305 1.954
C 0.505 0.121 -0.120
H -1.075 3.860 0.364
H -0.414 -1.279 2.008
C -0.177 2.149 1.325
C -0.529 -0.212 2.115
S 2.174 -0.577 0.179
H 0.980 -3.334 -2.984
C 1.241 2.719 1.189
H 0.636 0.964 -0.796

Harmonic vibrations (cm^-1): 45, 62, 83, 114, 131, 147, 178, 196, 218, 239, 254, 261, 269, 288, 317, 336, 339, 374, 384, 390, 393, 455, 474, 540, 596, 663, 694, 709, 718, 743, 754, 788, 809, 834, 879, 888, 904, 922, 929, 936, 946, 955, 961, 976, 983, 1031, 1048, 1053, 1068, 1099, 1107, 1131, 1169, 1186, 1224, 1234, 1237, 1242, 1250, 1255, 1267, 1290, 1312, 1318, 1341, 1354, 1358, 1398, 1401, 1403, 1430, 1454, 1487, 1488, 1491, 1493, 1496, 1506, 1511, 1512, 1520, 1528, 1683, 2692, 3028, 3029, 3034, 3047, 3056, 3060, 3065, 3075, 3079, 3100, 3100, 3105, 3110, 3112, 3114, 3116, 3118, 3121, 3127, 3180, 3265
Zero-point energy: 203.3 kcal/mol
Entropy at 298.15 K (vibrations below 60 cm^-1 counted as 60): 528.7 J/(mol K)
Rotational constants (GHz): 0.818, 0.370, 0.318